Electron affinities of radicals, calculated (gas phase, 298.15 K, machine-learned potential, ±0.6 kcal/mol):

radical: anion; electron affinity (kcal/mol)
C=CC1=C(C(CO)C(N)=O)C=C[N]1: C=Cc1[n-]ccc1C(CO)C(N)=O; 61.9
C=Cc1[nH]ccc1[C](CO)C(N)=O: C=Cc1[nH]ccc1[C-](CO)C(N)=O; 42.2
C=Cc1[nH]ccc1C(CO)C([NH])=O: C=Cc1[nH]ccc1C(CO)C([NH-])=O; 77.2
C=C(C)C[NH]: C=C(C)C[NH-]; 20.0